Electron affinities of radicals, computed (isolated molecules, 298.15 K, ±0.5 kcal/mol)

| radical | anion | electron affinity (kcal/mol) |
| --- | --- | --- |
| [C]#CCC=COCC | [C-]#CCC=COCC | 68.2 |
| [C]#CCC=COCC=C | [C-]#CCC=COCC=C | 69.4 |